Calculated forces (±0.009 eV/Å), one bond to hydrogen stretched or pressed. Atoms in the order of the SMILES, hydrogens last

molecule,bond,relaxed length (Å),length (Å),"force on H, away from its neighbour (eV/Å)",energy above the relaxed shape (eV)
COc1ccc(N[C@H](Br)C(=O)O)cc1,C5–H19,1.083,0.995,3.871,0.154
C=C/C=C(/Oc1ccccc1)C(=O)C(=O)OC,C8–H23,1.081,1.406,-4.770,1.042
N/C=C\C(=O)OCF,N1–H10,0.998,1.197,-5.236,0.638
CC(=O)CPCC(C)=O,P5–H15,1.410,1.551,-2.133,0.169
NCC(=O)/C=C\[C@H](O)[SiH3],Si9–H19,1.479,1.361,2.794,0.151
C#C/C=C\OCC(=C)CC(=O)O,C9–H21,1.093,0.961,6.312,0.364
Cc1ccc(-c2ccc(P(C)C)o2)cc1,C15–H30,1.082,1.299,-4.138,0.549